Bond dissociation enthalpies (computed, isolated molecules, 298.15 K, from a machine-learned potential, ±0.5 kcal/mol)

N#CCCS(N)(=O)=O

| bond | radicals formed | bond dissociation enthalpy (kcal/mol) |
| --- | --- | --- |
| C-S | [CH2]CC#N + N[S](=O)=O | 74.3 |
| N-S | N#CCC[S](=O)=O + [NH2] | 79.5 |
| C-C | [CH2]C#N + [CH2]S(N)(=O)=O | 84.2 |
| C-H | N#C[CH]CS(N)(=O)=O + [H] | 92.8 |
| C-H | N#CC[CH]S(N)(=O)=O + [H] | 102.2 |
| N-H | N#CCCS([NH])(=O)=O + [H] | 107.1 |
| C-C | [C]#N + [CH2]CS(N)(=O)=O | 118.3 |

C#Cc1csc(F)n1

| bond | radicals formed | bond dissociation enthalpy (kcal/mol) |
| --- | --- | --- |
| C-H | C#Cc1[c]sc(F)n1 + [H] | 119.5 |
| C-F | C#Cc1cs[c]n1 + [F] | 122.8 |
| C-H | [C]#Cc1csc(F)n1 + [H] | 131.1 |
| C-C | [C]#C + Fc1n[c]cs1 | 140.4 |

C[Si](C)(C)CC(CO)CC(=O)O

| bond | radicals formed | bond dissociation enthalpy (kcal/mol) |
| --- | --- | --- |
| C-C | C[Si](C)(C)C[CH]CO + [CH2]C(=O)O | 83.6 |
| C-C | C[Si](C)(C)C[CH]CC(=O)O + [CH2]O | 83.8 |
| C-C | [CH2][Si](C)(C)C + O=C(O)C[CH]CO | 85.3 |
| C-Si | C[Si](C)C + [CH2]C(CO)CC(=O)O | 90.2 |
| C-Si | [CH3] + C[Si](C)CC(CO)CC(=O)O | 93.1 |
| C-H | C[Si](C)(C)CC([CH]C(=O)O)CO + [H] | 93.3 |
| C-H | C[Si](C)(C)CC([CH]O)CC(=O)O + [H] | 94.1 |
| C-C | [CH2]C(CO)C[Si](C)(C)C + O=[C]O | 94.4 |
| C-H | C[Si](C)(C)C[C](CO)CC(=O)O + [H] | 94.5 |
| C-O | [CH2]C(CC(=O)O)C[Si](C)(C)C + [OH] | 95.5 |
| C-H | C[Si](C)(C)[CH]C(CO)CC(=O)O + [H] | 97.4 |
| C-H | [CH2][Si](C)(C)CC(CO)CC(=O)O + [H] | 101.4 |
| O-H | C[Si](C)(C)CC(C[O])CC(=O)O + [H] | 105.4 |
| O-H | C[Si](C)(C)CC(CO)CC([O])=O + [H] | 109.9 |
| C-O | C[Si](C)(C)CC(CO)C[C]=O + [OH] | 110.1 |

CC(=O)CC(Cl)Cl

| bond | radicals formed | bond dissociation enthalpy (kcal/mol) |
| --- | --- | --- |
| C-Cl | CC(=O)C[CH]Cl + [Cl] | 79.5 |
| C-C | [CH2]C(C)=O + Cl[CH]Cl | 81.1 |
| C-C | C[C]=O + [CH2]C(Cl)Cl | 83.4 |
| C-C | [CH3] + O=[C]CC(Cl)Cl | 86.1 |
| C-H | CC(=O)[CH]C(Cl)Cl + [H] | 93.6 |
| C-H | CC(=O)C[C](Cl)Cl + [H] | 95.4 |
| C-H | [CH2]C(=O)CC(Cl)Cl + [H] | 96.3 |

CS(=O)(=O)c1ccc(Br)cc1

| bond | radicals formed | bond dissociation enthalpy (kcal/mol) |
| --- | --- | --- |
| C-S | [CH3] + O=[S](=O)c1ccc(Br)cc1 | 72.0 |
| C-Br | CS(=O)(=O)c1cc[c]cc1 + [Br] | 81.7 |
| C-S | C[S](=O)=O + Brc1cc[c]cc1 | 82.9 |
| C-H | [CH2]S(=O)(=O)c1ccc(Br)cc1 + [H] | 104.3 |
| C-H | CS(=O)(=O)c1c[c]c(Br)cc1 + [H] | 114.5 |
| C-H | CS(=O)(=O)c1[c]cc(Br)cc1 + [H] | 114.6 |

CCc1nc(C2CC2)co1

| bond | radicals formed | bond dissociation enthalpy (kcal/mol) |
| --- | --- | --- |
| C-C | [CH3] + [CH2]c1nc(C2CC2)co1 | 77.4 |
| C-H | C[CH]c1nc(C2CC2)co1 + [H] | 86.4 |
| C-H | CCc1nc([C]2CC2)co1 + [H] | 100.4 |
| C-H | [CH2]Cc1nc(C2CC2)co1 + [H] | 102.6 |
| C-H | CCc1nc(C2[CH]C2)co1 + [H] | 108.9 |
| C-C | [CH2]C + [c]1nc(C2CC2)co1 | 111.8 |
| C-C | CCc1n[c]co1 + [CH]1CC1 | 120.7 |
| C-H | CCc1nc(C2CC2)[c]o1 + [H] | 121.3 |

O=C1OC(C(F)(F)F)CC1S

| bond | radicals formed | bond dissociation enthalpy (kcal/mol) |
| --- | --- | --- |
| C-S | O=C1[CH]CC(C(F)(F)F)O1 + [SH] | 67.6 |
| C-H | O=C1OC(C(F)(F)F)C[C]1S + [H] | 83.3 |
| S-H | O=C1OC(C(F)(F)F)CC1[S] + [H] | 89.0 |
| C-C | O=C1O[CH]CC1S + F[C](F)F | 95.4 |
| C-H | O=C1O[C](C(F)(F)F)CC1S + [H] | 98.7 |
| C-H | O=C1OC(C(F)(F)F)[CH]C1S + [H] | 99.5 |
| C-F | O=C1OC([C](F)F)CC1S + [F] | 126.7 |

Nc1ccc(C2NC(=O)C2c2cccs2)cc1

| bond | radicals formed | bond dissociation enthalpy (kcal/mol) |
| --- | --- | --- |
| C-H | Nc1ccc(C2NC(=O)[C]2c2cccs2)cc1 + [H] | 83.9 |
| C-H | Nc1ccc([C]2NC(=O)C2c2cccs2)cc1 + [H] | 87.1 |
| N-H | [NH]c1ccc(C2NC(=O)C2c2cccs2)cc1 + [H] | 91.1 |
| C-N | [NH2] + O=C1NC(c2cc[c]cc2)C1c1cccs1 | 104.8 |
| C-C | Nc1cc[c]cc1 + O=C1N[CH]C1c1cccs1 | 105.7 |
| N-H | Nc1ccc(C2[N]C(=O)C2c2cccs2)cc1 + [H] | 109.0 |
| C-C | Nc1ccc(C2[CH]C(=O)N2)cc1 + [c]1cccs1 | 109.6 |
| C-H | Nc1c[c]c(C2NC(=O)C2c2cccs2)cc1 + [H] | 112.7 |
| C-H | Nc1[c]cc(C2NC(=O)C2c2cccs2)cc1 + [H] | 113.3 |
| C-H | Nc1ccc(C2NC(=O)C2c2c[c]cs2)cc1 + [H] | 115.4 |
| C-H | Nc1ccc(C2NC(=O)C2c2[c]ccs2)cc1 + [H] | 116.5 |
| C-H | Nc1ccc(C2NC(=O)C2c2cc[c]s2)cc1 + [H] | 117.5 |